Computed interaction energies (gas phase, molecules kept rigid in the shapes that they have in contact, zero with the same shapes far apart, from a machine-learned potential, ±0.4 kJ/mol)

C=C[C@@H](C)N and C1CCOC1, H···O

| distance (Å) | energy (kJ/mol) |
| --- | --- |
| 1.69 | -8.6 |
| 1.89 | -20.9 |
| 2.09 | -23.6 |
| 2.29 | -22.2 |
| 2.49 | -19.2 |
| 2.79 | -14.5 |
| 3.09 | -10.6 |
| 3.59 | -6.2 |
| 4.09 | -3.7 |
| 5.09 | -1.5 |
| 6.09 | -0.7 |
| 8.09 | -0.2 |

O=C[C@@H](F)CO and c1ccoc1, H···O

| distance (Å) | energy (kJ/mol) |
| --- | --- |
| 1.55 | -7.1 |
| 1.75 | -24.0 |
| 1.95 | -27.6 |
| 2.15 | -25.7 |
| 2.35 | -22.0 |
| 2.65 | -16.3 |
| 2.95 | -11.7 |
| 3.45 | -6.6 |
| 3.95 | -3.8 |
| 4.95 | -1.5 |
| 5.95 | -0.6 |
| 7.95 | -0.1 |

[SH-] and c1ccsc1, S···H

| distance (Å) | energy (kJ/mol) |
| --- | --- |
| 2.06 | -27.5 |
| 2.26 | -37.5 |
| 2.46 | -39.8 |
| 2.66 | -38.3 |
| 2.86 | -35.2 |
| 3.16 | -29.5 |
| 3.46 | -24.2 |
| 3.96 | -17.1 |
| 4.46 | -12.2 |
| 5.46 | -6.2 |
| 6.46 | -3.4 |
| 8.46 | -1.5 |

O and Fc1ccccc1, O···C

| distance (Å) | energy (kJ/mol) |
| --- | --- |
| 2.90 | -6.4 |
| 3.10 | -13.9 |
| 3.30 | -15.6 |
| 3.50 | -14.6 |
| 3.70 | -12.7 |
| 4.00 | -9.7 |
| 4.30 | -7.2 |
| 4.80 | -4.3 |
| 5.30 | -2.7 |
| 6.30 | -1.2 |
| 7.30 | -0.6 |
| 9.30 | -0.2 |

CC[N+](=O)[O-] and c1ccccc1, N···C

| distance (Å) | energy (kJ/mol) |
| --- | --- |
| 2.77 | -10.3 |
| 2.97 | -20.8 |
| 3.17 | -23.2 |
| 3.37 | -21.9 |
| 3.57 | -19.2 |
| 3.87 | -14.8 |
| 4.17 | -11.1 |
| 4.67 | -6.8 |
| 5.17 | -4.3 |
| 6.17 | -1.9 |
| 7.17 | -1.0 |
| 9.17 | -0.3 |

O=[N+]([O-])[C@@H]1CO1 and O=c1cccc[nH]1, C···O

| distance (Å) | energy (kJ/mol) |
| --- | --- |
| 2.64 | -17.7 |
| 2.84 | -29.2 |
| 3.04 | -31.8 |
| 3.24 | -30.4 |
| 3.44 | -27.3 |
| 3.74 | -22.1 |
| 4.04 | -17.5 |
| 4.54 | -12.0 |
| 5.04 | -8.4 |
| 6.04 | -4.5 |
| 7.04 | -2.8 |
| 9.04 | -1.4 |